Geometry (computed, isolated molecules, Å, at the energy minimum)

**CO[C@H]1CCC[C@@H](c2ccccc2)C1, C13H18O**

32
CO[C@H]1CCC[C@@H](c2ccccc2)C1 C13H18O
H -0.97 1.47 3.22
H -0.62 0.16 -1.55
C 2.12 -3.08 -0.20
H -0.32 2.44 1.91
H 0.25 -2.38 0.58
C 1.48 -0.74 -0.08
H -2.70 2.38 -2.32
C 0.22 0.37 1.80
O -3.08 1.09 -0.75
C -0.77 1.47 2.15
C -3.06 1.37 -2.13
H -4.09 1.28 -2.48
C 2.71 -0.41 -0.65
C 1.20 -2.09 0.14
H 1.88 -4.12 -0.02
H 4.06 -3.49 -1.03
H 1.16 0.50 2.34
H -1.40 2.24 -0.44
H 0.92 1.29 0.01
C 3.64 -1.39 -0.99
C -0.83 0.17 -0.48
H 4.58 -1.11 -1.43
H -1.29 -0.79 -0.22
H 2.94 0.64 -0.82
C 3.34 -2.73 -0.77
H -2.56 0.37 1.65
H -2.44 0.66 -2.69
C 0.49 0.33 0.29
H -0.19 -0.60 2.11
C -1.82 1.27 -0.12
C -2.07 1.31 1.37
H -2.77 2.12 1.60

Rotational constants (GHz): 1.314, 0.362, 0.323

**N#C[C@H]1[C@@H]2C=C[C@H]12, C6H5N**

12
N#C[C@H]1[C@@H]2C=C[C@H]12 C6H5N
H 0.92 0.08 1.39
C 0.60 1.18 -1.00
N -1.78 -1.22 2.56
C -0.02 -0.20 0.94
H -1.61 0.95 -0.23
C -0.99 -0.77 1.84
C -0.57 0.64 -0.21
C -0.03 -0.74 -0.49
H -0.59 -1.62 -0.75
H 0.98 2.18 -1.14
H 2.01 -0.42 -1.67
C 1.09 -0.05 -1.25

Rotational constants (GHz): 10.719, 1.775, 1.669

**N#Cc1ccc([C@H]2CC[C@H]([N+](=O)[O-])C2)cc1, C12H12N2O2**

28
N#Cc1ccc([C@H]2CC[C@H]([N+](=O)[O-])C2)cc1 C12H12N2O2
H -0.46 1.78 2.93
C 1.48 -0.93 -2.60
C 2.43 -3.06 -3.34
C 0.61 1.37 1.11
N 2.95 -3.70 -4.15
H -2.22 2.73 0.76
O -3.69 2.21 2.51
C -0.43 2.16 1.91
H 1.50 1.13 1.69
C -1.51 0.72 0.23
C 0.51 -0.71 -0.39
C -0.16 0.12 0.66
H -0.22 3.22 1.96
C 1.78 -2.27 -2.34
H -0.34 -0.50 1.54
H 0.56 -2.48 0.81
H -2.32 -0.01 0.21
C 0.85 -0.16 -1.64
C 0.82 -2.04 -0.15
H 1.68 -3.86 -0.91
H -1.42 1.15 -0.77
C -1.78 1.86 1.22
O -2.60 0.35 2.79
C 1.45 -2.82 -1.11
N -2.78 1.44 2.26
H 0.63 0.88 -1.85
H 0.93 1.94 0.23
H 1.74 -0.50 -3.56

Rotational constants (GHz): 1.876, 0.207, 0.201